## Conformers of C#CC[C@H](C)OC(=O)C[C@H]1CO1 (computed, gas phase, atoms numbered as in the SMILES, hydrogens last, ±0.1 kcal/mol)

conformer,shape,energy above the lowest (kcal/mol)
1,C2-C3-C4-C5 59°; C3-C4-O6-C7 -76°; C4-O6-C7-O8 -4°; O6-C7-C9-C10 -93°; C7-C9-C10-C11 84°,0.00
2,C2-C3-C4-C5 -65°; C3-C4-O6-C7 -81°; C4-O6-C7-O8 0°; O6-C7-C9-C10 177°; C7-C9-C10-C11 94°,0.15
3,C2-C3-C4-C5 -63°; C3-C4-O6-C7 -81°; C4-O6-C7-O8 0°; O6-C7-C9-C10 158°; C7-C9-C10-C11 -152°,0.22
4,C2-C3-C4-C5 -65°; C3-C4-O6-C7 -158°; C4-O6-C7-O8 1°; O6-C7-C9-C10 -178°; C7-C9-C10-C11 94°,0.27
5,C2-C3-C4-C5 -64°; C3-C4-O6-C7 -80°; C4-O6-C7-O8 -2°; O6-C7-C9-C10 -38°; C7-C9-C10-C11 -139°,0.38